Conformers (calculated, isolated molecules, atoms numbered as in the SMILES, hydrogens last, from a machine-learned potential, ±0.1 kcal/mol)

CO[C@@H]1CN(N(C)C)CCO1

| conformer | shape | energy above the lowest (kcal/mol) |
| --- | --- | --- |
| 1 | C1-O2-C3-C4 -175°; C4-N5-N6-C7 83°; O2 on C3 equatorial; N6 on N5 equatorial | 0.00 |
| 2 | C1-O2-C3-C4 -174°; C4-N5-N6-C7 -82°; O2 on C3 equatorial; N6 on N5 equatorial | 0.17 |
| 3 | C1-O2-C3-C4 67°; C4-N5-N6-C7 82°; O2 on C3 equatorial; N6 on N5 equatorial | 2.61 |
| 4 | C1-O2-C3-C4 62°; C4-N5-N6-C7 153°; O2 on C3 equatorial; N6 on N5 equatorial | 2.69 |
| 5 | C1-O2-C3-C4 -62°; C4-N5-N6-C7 -82°; O2 on C3 axial; N6 on N5 equatorial | 3.41 |

CO[C@@H]1CN(OC(C)=O)CCO1

| conformer | shape | energy above the lowest (kcal/mol) |
| --- | --- | --- |
| 1 | C1-O2-C3-C4 -173°; C4-N5-O6-C7 158°; N5-O6-C7-C8 -178°; O2 on C3 equatorial; O6 on N5 equatorial | 0.00 |
| 2 | C1-O2-C3-C4 -173°; C4-N5-O6-C7 -159°; N5-O6-C7-C8 177°; O2 on C3 axial; O6 on N5 equatorial | 0.17 |
| 3 | C1-O2-C3-C4 -174°; C4-N5-O6-C7 -158°; N5-O6-C7-C8 176°; O2 on C3 equatorial; O6 on N5 axial | 1.51 |
| 4 | C1-O2-C3-C4 63°; C4-N5-O6-C7 158°; N5-O6-C7-C8 -177°; O2 on C3 equatorial; O6 on N5 equatorial | 2.45 |
| 5 | C1-O2-C3-C4 -96°; C4-N5-O6-C7 86°; N5-O6-C7-C8 178°; O2 on C3 equatorial; O6 on N5 equatorial | 3.59 |

CO[C@@H]1CN(S)CCO1

| conformer | shape | energy above the lowest (kcal/mol) |
| --- | --- | --- |
| 1 | C1-O2-C3-C4 -175°; C4-N5-S6-H16 67°; O2 on C3 equatorial; S6 on N5 axial | 0.00 |
| 2 | C1-O2-C3-C4 -174°; C4-N5-S6-H16 118°; O2 on C3 equatorial; S6 on N5 equatorial | 0.05 |
| 3 | C1-O2-C3-C4 -90°; C4-N5-S6-H16 -63°; O2 on C3 equatorial; S6 on N5 equatorial | 1.15 |
| 4 | C1-O2-C3-C4 -174°; C4-N5-S6-H16 -118°; O2 on C3 equatorial; S6 on N5 axial | 1.17 |
| 5 | C1-O2-C3-C4 61°; C4-N5-S6-H16 67°; O2 on C3 equatorial; S6 on N5 axial | 2.78 |

CO[C@@H]1CN(SC)CCO1

| conformer | shape | energy above the lowest (kcal/mol) |
| --- | --- | --- |
| 1 | C1-O2-C3-C4 -173°; C4-N5-S6-C7 -65°; O2 on C3 equatorial; S6 on N5 equatorial | 0.00 |
| 2 | C1-O2-C3-C4 -174°; C4-N5-S6-C7 -114°; O2 on C3 axial; S6 on N5 equatorial | 1.04 |
| 3 | C1-O2-C3-C4 -174°; C4-N5-S6-C7 118°; O2 on C3 equatorial; S6 on N5 equatorial | 1.29 |
| 4 | C1-O2-C3-C4 62°; C4-N5-S6-C7 -66°; O2 on C3 equatorial; S6 on N5 equatorial | 2.72 |

CON1CCO[C@@H](C(C)(C)C)C1

| conformer | shape | energy above the lowest (kcal/mol) |
| --- | --- | --- |
| 1 | C1-O2-N3-C4 122°; O6-C7-C8-C9 61°; O2 on N3 equatorial; C8 on C7 equatorial | 0.00 |
| 2 | C1-O2-N3-C4 -123°; O6-C7-C8-C9 60°; O2 on N3 axial; C8 on C7 equatorial | 1.50 |
| 3 | C1-O2-N3-C4 -134°; O6-C7-C8-C9 -61°; O2 on N3 axial; C8 on C7 equatorial | 1.53 |
| 4 | C1-O2-N3-C4 -109°; O6-C7-C8-C9 -179°; O2 on N3 axial; C8 on C7 equatorial | 1.54 |
| 5 | C1-O2-N3-C4 -59°; O6-C7-C8-C9 -60°; O2 on N3 equatorial; C8 on C7 equatorial | 5.34 |